# Acidities (calculated, isolated molecules, 298.15 K, machine-learned potential, ±1.9 kJ/mol)

## C=CC1CC1B(O)O

{"ion_formed": "C=CC1CC1B([O-])O", "atom": "O", "deprotonation_enthalpy_kj_per_mol": 1484.6}

## C=CC1CC1C#N

{"ion_formed": "C=CC1C[C-]1C#N", "atom": "C", "deprotonation_enthalpy_kj_per_mol": 1559.7}

## C=CC1CC1C(=O)O

{"ion_formed": "C=CC1CC1C(=O)[O-]", "atom": "O", "deprotonation_enthalpy_kj_per_mol": 1433.7}
{"ion_formed": "C=CC1C[C-]1C(=O)O", "atom": "C", "deprotonation_enthalpy_kj_per_mol": 1574.0}